## Reaction energies (computed, isolated molecules, 298.15 K, machine-learned potential, ±0.7 kcal/mol)

reaction: ΔH (kcal/mol) | Gibbs energy of reaction (kcal/mol)
- CC(N)C(=O)NCS(C)(=O)=O + methane, C ⇌ CC(C)N + CS(=O)(=O)CNC=O: 11.1 | 8.6
- CC(N)C(=O)NCS(C)(=O)=O + chlorine, ClCl ⇌ CS(=O)(=O)CNC(=O)C(N)CCl + hydrogen chloride, Cl: -29.4 | -28.2
- CC(=O)c1cc(Br)cc(CN)c1 + water, O ⇌ CC(O)(O)c1cc(Br)cc(CN)c1: -3.0 | 8.9
- CC(=O)c1cc(Br)cc(CN)c1 + methanol, CO ⇌ COC(C)(O)c1cc(Br)cc(CN)c1: -7.3 | 6.0
- C=CC1CCOCC1 + water, O ⇌ CC(O)C1CCOCC1: -11.9 | -0.6
- C=CC1CCOCC1 + water, O ⇌ OCCC1CCOCC1: -7.2 | 3.9
- CCc1ncc(C(C)=O)cn1 + methane, C ⇌ ethane, CC + CC(=O)c1cnc(C)nc1: 2.6 | 1.3
- CCc1ncc(C(C)=O)cn1 + methanol, CO ⇌ CCc1ncc(C(C)(O)OC)cn1: -7.8 | 5.4
- CCOC(=O)CCc1ccccc1 + chlorine, ClCl ⇌ O=C(CCc1ccccc1)OCCCl + hydrogen chloride, Cl: -27.5 | -27.0
- CCOC(=O)CCc1ccccc1 + water, O ⇌ ethanol, CCO + O=C(O)CCc1ccccc1: 5.1 | 3.2